**Computed isomers (gas phase, 298.15 K)**

**C7H7NO3 (±0.9 kJ/mol)**

isomer                          relative enthalpy (kJ/mol)
C=C/C=C(\C=C)C(=O)[N+](=O)[O-]  0
C=C/C=C(/C=C)C(=O)[N+](=O)[O-]  4

**C13H21F3N3O2PSSi (±1.4 kJ/mol)**

isomer                                            relative enthalpy (kJ/mol)
CCC[Si@@](CC)(COC(F)(F)F)Oc1ncc([P@@](C)CS)n1C#N  0
CCC[Si@@](CC)(COC(F)(F)F)Oc1ncc([P@](C)CS)n1C#N   5

**C11H10FN3O6S2 (±1.4 kJ/mol)**

isomer                                             relative enthalpy (kJ/mol)
COC(=O)[C@@H](CO)[C@H](O)c1snc(C(=O)Oc2cnsn2)c1F   0
COC(=O)[C@@H](CO)[C@@H](O)c1snc(C(=O)Oc2cnsn2)c1F  1

**C5H10BrNO2 (±1.7 kJ/mol)**

isomer                relative enthalpy (kJ/mol)
CCCOC(=O)NCBr         0
CC(=O)NC[C@@H](Br)CO  8
CC(=O)N[C@@H](CO)CBr  13
CCCNC(=O)OCBr         14
O=CN(CBr)CCCO         64
N=C(CBr)OCCCO         105

**C15H22F3N3O2 (±1.4 kJ/mol)**

isomer                                                  relative enthalpy (kJ/mol)
FC(F)(F)O[C@@H]1C[C@@H]2NCO[C@@H]2N1C#C[C@H]1CCCCCNC1   0
FC(F)(F)O[C@@H]1C[C@@H]2NCO[C@@H]2N1C#C[C@@H]1CCCCCNC1  2
FC(F)(F)O[C@@H]1C[C@H]2NCO[C@@H]2N1C#C[C@@H]1CCCCCNC1   93
FC(F)(F)O[C@@H]1C[C@@H]2NCO[C@H]2N1C#C[C@@H]1CCCCCNC1   101

**C15H19ClN2O4S (±4 kJ/mol)**

isomer                                        relative enthalpy (kJ/mol)
CN(c1ccc2ccccc2c1Cl)[C@@H](OCCCO)S(N)(=O)=O   0
CN(C)COc1c(N)cc(CO)c2c(Cl)ccc(S(C)(=O)=O)c12  50

**C4H7ClO2 (±1.4 kJ/mol)**

isomer            relative enthalpy (kJ/mol)
O=C[C@@H](O)CCCl  0
C=CC(O)(O)CCl     12
COCC(=O)CCl       55

**C15H20O (±1.1 kJ/mol)**

isomer                               relative enthalpy (kJ/mol)
CC(=O)C[C@@H]1CC[C@H](Cc2ccccc2)C1   0
CC(=O)C[C@@H]1CC[C@@H](Cc2ccccc2)C1  1